Bond dissociation enthalpies (computed, gas phase, 298.15 K, machine-learned potential, ±0.5 kcal/mol):

**CS(=O)CC[SiH3]**

| bond | radicals formed | bond dissociation enthalpy (kcal/mol) |
| --- | --- | --- |
| C-S | methyl radical ([CH3]) + O=[S]CC[SiH3] | 54.7 |
| C-S | C[S]=O + [CH2]C[SiH3] | 52.5 |
| C-C | [CH2]S(C)=O + [CH2][SiH3] | 87.3 |
| C-Si | [CH2]CS(C)=O + [SiH3] | 84.7 |
| C-H | [CH2]S(=O)CC[SiH3] + hydrogen atom ([H]) | 101.0 |
| C-H | CS(=O)[CH]C[SiH3] + hydrogen atom ([H]) | 96.3 |
| C-H | CS(=O)C[CH][SiH3] + hydrogen atom ([H]) | 97.1 |
| Si-H | CS(=O)CC[SiH2] + hydrogen atom ([H]) | 92.5 |

**CC(C)(C)c1ccoc1**

| bond | radicals formed | bond dissociation enthalpy (kcal/mol) |
| --- | --- | --- |
| C-C | methyl radical ([CH3]) + C[C](C)c1ccoc1 | 77.4 |
| C-C | tert-butyl radical (C[C](C)C) + [c]1ccoc1 | 107.0 |
| C-H | [CH2]C(C)(C)c1ccoc1 + hydrogen atom ([H]) | 102.7 |
| C-H | CC(C)(C)c1[c]coc1 + hydrogen atom ([H]) | 119.3 |
| C-H | CC(C)(C)c1c[c]oc1 + hydrogen atom ([H]) | 119.4 |
| C-H | CC(C)(C)c1[c]occ1 + hydrogen atom ([H]) | 119.6 |

**COCCC=Cc1ccccc1**

| bond | radicals formed | bond dissociation enthalpy (kcal/mol) |
| --- | --- | --- |
| C-O | methyl radical ([CH3]) + [O]CCC=Cc1ccccc1 | 83.9 |
| C-O | methoxy radical (C[O]) + [CH2]CC=Cc1ccccc1 | 86.2 |
| C-C | [CH2]OC + [CH2]C=Cc1ccccc1 | 67.7 |
| C-C | [CH2]COC + [CH]=Cc1ccccc1 | 101.8 |
| C-C | [CH]=CCCOC + phenyl radical ([c]1ccccc1) | 117.0 |
| C-H | [CH2]OCCC=Cc1ccccc1 + hydrogen atom ([H]) | 96.2 |
| C-H | CO[CH]CC=Cc1ccccc1 + hydrogen atom ([H]) | 95.2 |
| C-H | COC[CH]C=Cc1ccccc1 + hydrogen atom ([H]) | 82.4 |
| C-H | COCC[C]=Cc1ccccc1 + hydrogen atom ([H]) | 108.8 |
| C-H | COCCC=[C]c1ccccc1 + hydrogen atom ([H]) | 104.1 |
| C-H | COCCC=Cc1[c]cccc1 + hydrogen atom ([H]) | 112.1 |
| C-H | COCCC=Cc1c[c]ccc1 + hydrogen atom ([H]) | 112.4 |
| C-H | COCCC=Cc1cc[c]cc1 + hydrogen atom ([H]) | 112.9 |